# Computed bond dissociation enthalpies (gas phase, 298.15 K, some bonds left out, ±1.9 kJ/mol)

## CC1CCSC1Cl

{"bond": "C-Cl", "radicals_formed": "CC1[CH]SCC1 + [Cl] (chlorine atom)", "bond_dissociation_enthalpy_kj_per_mol": 318.6}
{"bond": "C-C", "radicals_formed": "[CH3] (methyl radical) + ClC1[CH]CCS1", "bond_dissociation_enthalpy_kj_per_mol": 371.3}
{"bond": "C-H", "radicals_formed": "CC1CCS[C]1Cl + [H] (hydrogen atom)", "bond_dissociation_enthalpy_kj_per_mol": 382.6}
{"bond": "C-H", "radicals_formed": "CC1C[CH]SC1Cl + [H] (hydrogen atom)", "bond_dissociation_enthalpy_kj_per_mol": 385.3}
{"bond": "C-H", "radicals_formed": "C[C]1CCSC1Cl + [H] (hydrogen atom)", "bond_dissociation_enthalpy_kj_per_mol": 396.0}
{"bond": "C-H", "radicals_formed": "CC1[CH]CSC1Cl + [H] (hydrogen atom)", "bond_dissociation_enthalpy_kj_per_mol": 413.6}
{"bond": "C-H", "radicals_formed": "[CH2]C1CCSC1Cl + [H] (hydrogen atom)", "bond_dissociation_enthalpy_kj_per_mol": 427.1}

## CC1CCSCC1

{"bond": "C-C", "radicals_formed": "[CH3] (methyl radical) + [CH]1CCSCC1", "bond_dissociation_enthalpy_kj_per_mol": 373.9}
{"bond": "C-H", "radicals_formed": "CC1C[CH]SCC1 + [H] (hydrogen atom)", "bond_dissociation_enthalpy_kj_per_mol": 390.2}
{"bond": "C-H", "radicals_formed": "C[C]1CCSCC1 + [H] (hydrogen atom)", "bond_dissociation_enthalpy_kj_per_mol": 407.4}
{"bond": "C-H", "radicals_formed": "CC1[CH]CSCC1 + [H] (hydrogen atom)", "bond_dissociation_enthalpy_kj_per_mol": 411.7}
{"bond": "C-H", "radicals_formed": "[CH2]C1CCSCC1 + [H] (hydrogen atom)", "bond_dissociation_enthalpy_kj_per_mol": 426.0}

## CC1CCSCC1NNC#N

{"bond": "N-N", "radicals_formed": "CC1CCSCC1[NH] + N#C[NH]", "bond_dissociation_enthalpy_kj_per_mol": 229.0}
{"bond": "C-N", "radicals_formed": "CC1[CH]CSCC1 + N#CN[NH]", "bond_dissociation_enthalpy_kj_per_mol": 289.2}
{"bond": "N-H", "radicals_formed": "CC1CCSCC1N[N]C#N + [H] (hydrogen atom)", "bond_dissociation_enthalpy_kj_per_mol": 305.2}
{"bond": "N-H", "radicals_formed": "CC1CCSCC1[N]NC#N + [H] (hydrogen atom)", "bond_dissociation_enthalpy_kj_per_mol": 346.7}
{"bond": "C-C", "radicals_formed": "[CH3] (methyl radical) + N#CNNC1[CH]CCSC1", "bond_dissociation_enthalpy_kj_per_mol": 370.9}
{"bond": "C-H", "radicals_formed": "CC1CCSC[C]1NNC#N + [H] (hydrogen atom)", "bond_dissociation_enthalpy_kj_per_mol": 387.0}
{"bond": "C-N", "radicals_formed": "CC1CCSCC1N[NH] + [C]#N", "bond_dissociation_enthalpy_kj_per_mol": 387.2}
{"bond": "C-H", "radicals_formed": "CC1C[CH]SCC1NNC#N + [H] (hydrogen atom)", "bond_dissociation_enthalpy_kj_per_mol": 389.4}
{"bond": "C-H", "radicals_formed": "CC1CCS[CH]C1NNC#N + [H] (hydrogen atom)", "bond_dissociation_enthalpy_kj_per_mol": 394.8}
{"bond": "C-H", "radicals_formed": "C[C]1CCSCC1NNC#N + [H] (hydrogen atom)", "bond_dissociation_enthalpy_kj_per_mol": 408.1}
{"bond": "C-H", "radicals_formed": "CC1[CH]CSCC1NNC#N + [H] (hydrogen atom)", "bond_dissociation_enthalpy_kj_per_mol": 411.2}
{"bond": "C-H", "radicals_formed": "[CH2]C1CCSCC1NNC#N + [H] (hydrogen atom)", "bond_dissociation_enthalpy_kj_per_mol": 418.7}

## CC1CCc2nnoc2C1(Cl)N(C)C

{"bond": "C-Cl", "radicals_formed": "CC1CCc2nnoc2[C]1N(C)C + [Cl] (chlorine atom)", "bond_dissociation_enthalpy_kj_per_mol": 275.6}
{"bond": "C-N", "radicals_formed": "CC1CCc2nnoc2[C]1Cl + C[N]C", "bond_dissociation_enthalpy_kj_per_mol": 280.2}
{"bond": "C-N", "radicals_formed": "C[N]C1(Cl)c2onnc2CCC1C + [CH3] (methyl radical)", "bond_dissociation_enthalpy_kj_per_mol": 331.0}
{"bond": "C-H", "radicals_formed": "CC1C[CH]c2nnoc2C1(Cl)N(C)C + [H] (hydrogen atom)", "bond_dissociation_enthalpy_kj_per_mol": 371.1}
{"bond": "C-H", "radicals_formed": "[CH2]N(C)C1(Cl)c2onnc2CCC1C + [H] (hydrogen atom)", "bond_dissociation_enthalpy_kj_per_mol": 405.9}
{"bond": "C-H", "radicals_formed": "C[C]1CCc2nnoc2C1(Cl)N(C)C + [H] (hydrogen atom)", "bond_dissociation_enthalpy_kj_per_mol": 405.9}
{"bond": "C-H", "radicals_formed": "CC1[CH]Cc2nnoc2C1(Cl)N(C)C + [H] (hydrogen atom)", "bond_dissociation_enthalpy_kj_per_mol": 418.2}
{"bond": "C-H", "radicals_formed": "[CH2]C1CCc2nnoc2C1(Cl)N(C)C + [H] (hydrogen atom)", "bond_dissociation_enthalpy_kj_per_mol": 423.4}

## CC1CNC(C#N)O1

{"bond": "C-H", "radicals_formed": "CC1CN[C](C#N)O1 + [H] (hydrogen atom)", "bond_dissociation_enthalpy_kj_per_mol": 353.6}
{"bond": "C-C", "radicals_formed": "[CH3] (methyl radical) + N#CC1NC[CH]O1", "bond_dissociation_enthalpy_kj_per_mol": 370.5}
{"bond": "C-H", "radicals_formed": "C[C]1CNC(C#N)O1 + [H] (hydrogen atom)", "bond_dissociation_enthalpy_kj_per_mol": 396.6}
{"bond": "N-H", "radicals_formed": "CC1C[N]C(C#N)O1 + [H] (hydrogen atom)", "bond_dissociation_enthalpy_kj_per_mol": 397.4}
{"bond": "C-H", "radicals_formed": "CC1[CH]NC(C#N)O1 + [H] (hydrogen atom)", "bond_dissociation_enthalpy_kj_per_mol": 400.8}
{"bond": "C-H", "radicals_formed": "[CH2]C1CNC(C#N)O1 + [H] (hydrogen atom)", "bond_dissociation_enthalpy_kj_per_mol": 430.0}
{"bond": "C-C", "radicals_formed": "CC1CN[CH]O1 + [C]#N", "bond_dissociation_enthalpy_kj_per_mol": 463.9}

## CC1CNC1N(C)C

{"bond": "C-N", "radicals_formed": "C[N]C1NCC1C + [CH3] (methyl radical)", "bond_dissociation_enthalpy_kj_per_mol": 331.3}
{"bond": "C-N", "radicals_formed": "CC1[CH]NC1 + C[N]C", "bond_dissociation_enthalpy_kj_per_mol": 332.9}
{"bond": "C-H", "radicals_formed": "CC1CN[C]1N(C)C + [H] (hydrogen atom)", "bond_dissociation_enthalpy_kj_per_mol": 381.2}
{"bond": "C-H", "radicals_formed": "[CH2]N(C)C1NCC1C + [H] (hydrogen atom)", "bond_dissociation_enthalpy_kj_per_mol": 385.9}
{"bond": "C-C", "radicals_formed": "[CH3] (methyl radical) + CN(C)C1[CH]CN1", "bond_dissociation_enthalpy_kj_per_mol": 387.4}
{"bond": "C-H", "radicals_formed": "CC1[CH]NC1N(C)C + [H] (hydrogen atom)", "bond_dissociation_enthalpy_kj_per_mol": 395.6}
{"bond": "N-H", "radicals_formed": "CC1C[N]C1N(C)C + [H] (hydrogen atom)", "bond_dissociation_enthalpy_kj_per_mol": 398.5}
{"bond": "C-H", "radicals_formed": "C[C]1CNC1N(C)C + [H] (hydrogen atom)", "bond_dissociation_enthalpy_kj_per_mol": 411.9}
{"bond": "C-H", "radicals_formed": "[CH2]C1CNC1N(C)C + [H] (hydrogen atom)", "bond_dissociation_enthalpy_kj_per_mol": 416.2}

## CC1CNC1[N+](=O)[O-]

{"bond": "C-N", "radicals_formed": "CC1[CH]NC1 + O=[N+][O-]", "bond_dissociation_enthalpy_kj_per_mol": 258.0}
{"bond": "C-H", "radicals_formed": "CC1CN[C]1[N+](=O)[O-] + [H] (hydrogen atom)", "bond_dissociation_enthalpy_kj_per_mol": 364.1}
{"bond": "C-C", "radicals_formed": "[CH3] (methyl radical) + O=[N+]([O-])C1[CH]CN1", "bond_dissociation_enthalpy_kj_per_mol": 390.8}
{"bond": "C-H", "radicals_formed": "CC1[CH]NC1[N+](=O)[O-] + [H] (hydrogen atom)", "bond_dissociation_enthalpy_kj_per_mol": 406.2}
{"bond": "C-H", "radicals_formed": "C[C]1CNC1[N+](=O)[O-] + [H] (hydrogen atom)", "bond_dissociation_enthalpy_kj_per_mol": 415.9}
{"bond": "N-H", "radicals_formed": "CC1C[N]C1[N+](=O)[O-] + [H] (hydrogen atom)", "bond_dissociation_enthalpy_kj_per_mol": 421.3}
{"bond": "C-H", "radicals_formed": "[CH2]C1CNC1[N+](=O)[O-] + [H] (hydrogen atom)", "bond_dissociation_enthalpy_kj_per_mol": 424.1}

## CC1CNC2CCSCC12C(F)F

{"bond": "C-C", "radicals_formed": "[CH3] (methyl radical) + FC(F)C12[CH]CNC1CCSC2", "bond_dissociation_enthalpy_kj_per_mol": 363.8}
{"bond": "C-H", "radicals_formed": "CC1CN[C]2CCSCC21C(F)F + [H] (hydrogen atom)", "bond_dissociation_enthalpy_kj_per_mol": 376.3}
{"bond": "C-C", "radicals_formed": "CC1CNC2CCSC[C]12 + F[CH]F", "bond_dissociation_enthalpy_kj_per_mol": 378.9}
{"bond": "C-H", "radicals_formed": "CC1[CH]NC2CCSCC12C(F)F + [H] (hydrogen atom)", "bond_dissociation_enthalpy_kj_per_mol": 380.7}
{"bond": "N-H", "radicals_formed": "CC1C[N]C2CCSCC12C(F)F + [H] (hydrogen atom)", "bond_dissociation_enthalpy_kj_per_mol": 384.4}
{"bond": "C-H", "radicals_formed": "CC1CNC2C[CH]SCC12C(F)F + [H] (hydrogen atom)", "bond_dissociation_enthalpy_kj_per_mol": 387.5}
{"bond": "C-H", "radicals_formed": "CC1CNC2CCS[CH]C12C(F)F + [H] (hydrogen atom)", "bond_dissociation_enthalpy_kj_per_mol": 389.2}
{"bond": "C-H", "radicals_formed": "C[C]1CNC2CCSCC12C(F)F + [H] (hydrogen atom)", "bond_dissociation_enthalpy_kj_per_mol": 399.1}
{"bond": "C-H", "radicals_formed": "CC1CNC2[CH]CSCC12C(F)F + [H] (hydrogen atom)", "bond_dissociation_enthalpy_kj_per_mol": 409.8}
{"bond": "C-H", "radicals_formed": "CC1CNC2CCSCC12[C](F)F + [H] (hydrogen atom)", "bond_dissociation_enthalpy_kj_per_mol": 423.1}
{"bond": "C-H", "radicals_formed": "[CH2]C1CNC2CCSCC12C(F)F + [H] (hydrogen atom)", "bond_dissociation_enthalpy_kj_per_mol": 423.2}
{"bond": "C-F", "radicals_formed": "CC1CNC2CCSCC12[CH]F + [F] (fluorine atom)", "bond_dissociation_enthalpy_kj_per_mol": 501.6}